Reaction energies, calculated (isolated molecules, 298.15 K, machine-learned potential, ±4 kJ/mol)

| reaction | type | ΔH (kJ/mol) |
| --- | --- | --- |
| CCC1CC(Cc2ccccc2)CCC1N + nitric acid, O[N+](=O)[O-] → CCC1CC(Cc2ccc([N+](=O)[O-])cc2)CCC1N + water, O | nitration of the aromatic ring with nitric acid | -130 |
| CCC1CC(F)CCC1F + chlorine, ClCl → CCC1CC(F)CC(Cl)C1F + hydrogen chloride, Cl | chlorination of a saturated carbon | -116 |
| CCC1CC(N(C)C)CCC1N(C)C + chlorine, ClCl → CCC1CC(Cl)(N(C)C)CCC1N(C)C + hydrogen chloride, Cl | chlorination of a saturated carbon | -159 |